Calculated conformers (gas phase, atoms numbered as in the SMILES, hydrogens last, from a machine-learned potential, ±0.1 kcal/mol)

**Cc1cc(OC(F)(F)F)c(S)o1**

conformer: shape | energy above the lowest (kcal/mol)
- 1: C3-C4-O5-C6 -77°; C4-O5-C6-F7 62°; C4-C10-S11-H17 107° | 0.00
- 2: C3-C4-O5-C6 -8°; C4-O5-C6-F7 63°; C4-C10-S11-H17 99° | 0.48
- 3: C3-C4-O5-C6 -76°; C4-O5-C6-F7 62°; C4-C10-S11-H17 9° | 1.27
- 4: C3-C4-O5-C6 1°; C4-O5-C6-F7 180°; C4-C10-S11-H17 -1° | 2.36

17
Cc1cc(OC(F)(F)F)c(S)o1 conformer 1, 0.00 kcal/mol
C -1.3033 0.5663 2.5937
C -0.7418 0.3993 1.2336
C -0.5668 -0.6795 0.4283
C 0.0289 -0.1649 -0.7600
O 0.3258 -0.8631 -1.9098
C 1.4287 -1.6424 -1.8515
F 1.3160 -2.6070 -0.9361
F 2.5234 -0.9482 -1.5566
F 1.5833 -2.2027 -3.0335
C 0.1795 1.1771 -0.6136
S 0.9089 2.3702 -1.6342
O -0.2920 1.5298 0.6214
H -1.6429 -0.3956 2.9679
H -0.5526 0.9622 3.2760
H -2.1465 1.2551 2.5819
H -0.8208 -1.7011 0.6445
H -0.2279 2.9445 -2.0521

17
Cc1cc(OC(F)(F)F)c(S)o1 conformer 2, 0.48 kcal/mol
C -1.3308 2.3769 -0.9609
C -0.7423 1.0554 -0.6432
C 0.1290 0.6461 0.3163
C 0.3006 -0.7513 0.0894
O 1.0563 -1.6695 0.7765
C 1.8945 -1.2044 1.7231
F 1.2465 -0.6068 2.7247
F 2.7693 -0.3229 1.2409
F 2.5553 -2.2342 2.2086
C -0.4665 -1.1053 -0.9750
S -0.6556 -2.6069 -1.8111
O -1.1114 0.0176 -1.4330
H -2.4128 2.3596 -0.8376
H -1.1119 2.6571 -1.9899
H -0.9157 3.1296 -0.2964
H 0.5809 1.2597 1.0734
H -1.7854 -3.0008 -1.2058

17
Cc1cc(OC(F)(F)F)c(S)o1 conformer 3, 1.27 kcal/mol
C 1.0862 2.4907 -1.3457
C 0.3846 1.3570 -0.7035
C 0.5597 0.6819 0.4571
C -0.4606 -0.3204 0.4740
O -0.7505 -1.2228 1.4804
C 0.1078 -2.2628 1.5901
F 1.3466 -1.8655 1.8763
F 0.1714 -2.9846 0.4752
F -0.3240 -3.0322 2.5701
C -1.1892 -0.1834 -0.6599
S -2.5777 -1.0039 -1.3112
O -0.6867 0.8417 -1.3914
H 1.9308 2.7900 -0.7311
H 1.4549 2.2102 -2.3310
H 0.4206 3.3447 -1.4635
H 1.3139 0.8588 1.2021
H -2.7879 -1.6993 -0.1881

17
Cc1cc(OC(F)(F)F)c(S)o1 conformer 4, 2.36 kcal/mol
C -2.2424 1.6624 -0.9996
C -1.2754 0.7499 -0.3489
C 0.0374 0.4838 -0.5589
C 0.3846 -0.5058 0.4145
O 1.5822 -1.1460 0.6660
C 2.6400 -0.8098 -0.0951
F 3.6671 -1.5266 0.3146
F 2.4355 -1.0595 -1.3884
F 2.9525 0.4814 0.0103
C -0.7256 -0.7717 1.1411
S -1.0741 -1.8399 2.4709
O -1.7538 -0.0086 0.6842
H -1.7416 2.2165 -1.7889
H -3.0703 1.1055 -1.4362
H -2.6520 2.3717 -0.2818
H 0.6680 0.9316 -1.3045
H 0.1679 -2.3350 2.5007

**C=C(C=O)CO/C=C/Oc1ccccc1**

- 1: C1-C2-C3-O4 -180°; C1-C2-C5-O6 1°; C2-C5-O6-C7 180°; C5-O6-C7-C8 2°; C7-C8-O9-C10 135° | 0.00
- 2: C1-C2-C3-O4 -180°; C1-C2-C5-O6 6°; C2-C5-O6-C7 79°; C5-O6-C7-C8 -3°; C7-C8-O9-C10 134° | 0.51
- 3: C1-C2-C3-O4 179°; C1-C2-C5-O6 4°; C2-C5-O6-C7 78°; C5-O6-C7-C8 -168°; C7-C8-O9-C10 130° | 1.54
- 4: C1-C2-C3-O4 -179°; C1-C2-C5-O6 0°; C2-C5-O6-C7 175°; C5-O6-C7-C8 149°; C7-C8-O9-C10 -131° | 1.59
- 5: C1-C2-C3-O4 -179°; C1-C2-C5-O6 4°; C2-C5-O6-C7 82°; C5-O6-C7-C8 -7°; C7-C8-O9-C10 -4° | 3.18

**C=CCO[SiH2]CC(C)=O**

- 1: C1-C2-C3-O4 0°; C2-C3-O4-Si5 -159°; C3-O4-Si5-C6 84°; O4-Si5-C6-C7 -50°; Si5-C6-C7-C8 97° | 0.00
- 2: C1-C2-C3-O4 -2°; C2-C3-O4-Si5 175°; C3-O4-Si5-C6 178°; O4-Si5-C6-C7 -63°; Si5-C6-C7-C8 90° | 0.01
- 3: C1-C2-C3-O4 122°; C2-C3-O4-Si5 -179°; C3-O4-Si5-C6 55°; O4-Si5-C6-C7 42°; Si5-C6-C7-C8 83° | 0.33
- 4: C1-C2-C3-O4 125°; C2-C3-O4-Si5 176°; C3-O4-Si5-C6 56°; O4-Si5-C6-C7 44°; Si5-C6-C7-C8 85° | 0.37
- 5: C1-C2-C3-O4 -127°; C2-C3-O4-Si5 175°; C3-O4-Si5-C6 57°; O4-Si5-C6-C7 44°; Si5-C6-C7-C8 85° | 0.50

**Cc1c(Cl)c(N(C)C)cc(Cl)c1NN**

- 1: C3-C5-N6-C7 157°; C10-C12-N13-N14 110°; C12-N13-N14-H26 86° | 0.00
- 2: C3-C5-N6-C7 -158°; C10-C12-N13-N14 67°; C12-N13-N14-H26 28° | 1.66
- 3: C3-C5-N6-C7 157°; C10-C12-N13-N14 66°; C12-N13-N14-H26 29° | 1.77
- 4: C3-C5-N6-C7 -65°; C10-C12-N13-N14 119°; C12-N13-N14-H26 -87° | 3.12

**C1CS[C@@H]2CCCSCC[C@@H]2C1**

- 1: C5 on C4 axial; C10 on C11 equatorial | 0.00
- 2: C5 on C4 equatorial; C10 on C11 axial | 1.38
- 3: differs in other angles | 5.78
- 4: differs in other angles | 5.80
- 5: differs in other angles | 6.59

**C1CS[C@@H]2CCCSCC[C@H]2C1**

conformer: shape; energy above the lowest (kcal/mol)
- 1: differs in other angles; 0.00
- 2: differs in other angles; 1.45
- 3: differs in other angles; 1.62
- 4: differs in other angles; 3.99
- 5: differs in other angles; 4.32